Reaction energies (computed, gas phase, 298.15 K, ±1.8 to 5 kJ/mol)

reaction: reaction enthalpy (kJ/mol); ΔG (kJ/mol)
CS(=O)(=O)c1cc(C#N)on1 + water, O → CS(=O)(=O)c1cc(C(N)=O)on1: -102; -55
CS(=O)(=O)c1cc(C#N)on1 + methane, C → hydrogen cyanide, C#N + Cc1cc(S(C)(=O)=O)no1: -11; -14
CS(=O)(=O)c1cc(C#N)on1 + nitric acid, O[N+](=O)[O-] → CS(=O)(=O)c1noc(C#N)c1[N+](=O)[O-] + water, O: -60; -53
CS(=O)(=O)c1cc(C#N)on1 + chlorine, ClCl → N#Cc1cc(S(=O)(=O)CCl)no1 + hydrogen chloride, Cl: -91; -88
O=C1NC(c2ccc(F)cc2)C1C1CO1 + water, O → O=C1NC(c2ccc(F)cc2)C1C(O)CO: -99; -53
O=C1NC(c2ccc(F)cc2)C1C1CO1 + nitric acid, O[N+](=O)[O-] → O=C1NC(c2ccc(F)cc2[N+](=O)[O-])C1C1CO1 + water, O: -115; -106
O=C1NC(c2ccc(F)cc2)C1C1CO1 + chlorine, ClCl → O=C1NC(c2ccc(F)cc2)C1C1(Cl)CO1 + hydrogen chloride, Cl: -134; -130
O=C1NC(c2ccc(F)cc2)C1C1CO1 + chlorine, ClCl → O=C1NC(c2ccc(F)c(Cl)c2)C1C1CO1 + hydrogen chloride, Cl: -111; -108
CC(=O)NC=Cc1nnsn1 + methane, C → ethane, CC + O=CNC=Cc1nnsn1: 40; 40
CC(=O)NC=Cc1nnsn1 + hydrogen bromide, Br → CC(=O)NC(Br)Cc1nnsn1: -31; 11
CC(=O)NC=Cc1nnsn1 + hydrogen, [H][H] → CC(=O)NCCc1nnsn1: -85; -50
C=CC(Br)CC + water, O → CCC(Br)CCO: -40; 7
C=CC(Br)CC + hydrogen, [H][H] → CCC(Br)CC: -130; -93
C=CC(Br)CC + hydrogen bromide, Br → CCC(Br)C(C)Br: -81; -34
C=CC(Br)CC + chlorine, ClCl → C=CC(Br)CCCl + hydrogen chloride, Cl: -120; -117
CC#CCC(OC)OC(C)=O + chlorine, ClCl → COC(CC#CCCl)OC(C)=O + hydrogen chloride, Cl: -104; -98
CC#CCC(OC)OC(C)=O + methane, C → CC#CCC + COCOC(C)=O: 36; 24
CC#CCC(OC)OC(C)=O + hydrogen, [H][H] → CC=CCC(OC)OC(C)=O: -162; -123
CC#CCC(OC)OC(C)=O + chlorine, ClCl → CC#CCC(OCCl)OC(C)=O + hydrogen chloride, Cl: -131; -127
O=[N+]([O-])C1CCCC(Cc2ccccc2)N1 + chlorine, ClCl → O=[N+]([O-])C1CCCC(Cc2cccc(Cl)c2)N1 + hydrogen chloride, Cl: -137; -133
O=[N+]([O-])C1CCCC(Cc2ccccc2)N1 + nitric acid, O[N+](=O)[O-] → O=[N+]([O-])c1cccc(CC2CCCC([N+](=O)[O-])N2)c1 + water, O: -142; -134
O=[N+]([O-])C1CCCC(Cc2ccccc2)N1 + chlorine, ClCl → O=[N+]([O-])C1CCCC(Cc2ccc(Cl)cc2)N1 + hydrogen chloride, Cl: -137; -133
O=[N+]([O-])C1CCCC(Cc2ccccc2)N1 + methane, C → CC1CCCC([N+](=O)[O-])N1 + toluene, Cc1ccccc1: 2; -11
CCOC(=O)C(O)Cc1ccccc1 + water, O → ethanol, CCO + O=C(O)C(O)Cc1ccccc1: 24; 17
CCOC(=O)C(O)Cc1ccccc1 + nitric acid, O[N+](=O)[O-] → CCOC(=O)C(O)Cc1cccc([N+](=O)[O-])c1 + water, O: -134; -126
CCOC(=O)C(O)Cc1ccccc1 + chlorine, ClCl → CCOC(=O)C(O)Cc1ccccc1Cl + hydrogen chloride, Cl: -123; -119
CCOC(=O)C(O)Cc1ccccc1 → CCOC(=O)C=Cc1ccccc1 + water, O: 32; -18
O=C1NCC1OC(F)(F)F + chlorine, ClCl → O=C1NC(Cl)C1OC(F)(F)F + hydrogen chloride, Cl: -125; -122
O=C1NCC1OC(F)(F)F + chlorine, ClCl → O=C1NCC1(Cl)OC(F)(F)F + hydrogen chloride, Cl: -108; -103
ClCN(c1cnsn1)c1ncc(CCC2CCCC2)s1 + methane, C → methylcyclopentane, CC1CCCC1 + CCc1cnc(N(CCl)c2cnsn2)s1: 15; 1
ClCN(c1cnsn1)c1ncc(CCC2CCCC2)s1 + nitric acid, O[N+](=O)[O-] → O=[N+]([O-])c1nsnc1N(CCl)c1ncc(CCC2CCCC2)s1 + water, O: -86; -78
ClCN(c1cnsn1)c1ncc(CCC2CCCC2)s1 + chlorine, ClCl → ClCN(c1cnsn1)c1ncc(CC(Cl)C2CCCC2)s1 + hydrogen chloride, Cl: -129; -125
ClCN(c1cnsn1)c1ncc(CCC2CCCC2)s1 + chlorine, ClCl → ClCN(c1cnsn1)c1ncc(CCC2CCCC2Cl)s1 + hydrogen chloride, Cl: -136; -130
N#CCC1C=CC1 + chlorine, ClCl → N#CCC1C=CC1Cl + hydrogen chloride, Cl: -126; -124
N#CCC1C=CC1 + hydrogen chloride, Cl → N#CCC1CCC1Cl: -89; -43
N#CCC1C=CC1 + hydrogen bromide, Br → N#CCC1CC(Br)C1: -91; -45
N#CCC1C=CC1 + hydrogen bromide, Br → N#CCC1CCC1Br: -96; -50
CC1CCC1[Si](C)(C)C + chlorine, ClCl → CC1CCC1(Cl)[Si](C)(C)C + hydrogen chloride, Cl: -138; -132
CC1CCC1[Si](C)(C)C + hydrogen, [H][H] → CCC(CC)[Si](C)(C)C: -126; -94
CC1CCC1[Si](C)(C)C + hydrogen, [H][H] → CC(C)C(C)[Si](C)(C)C: -130; -97
CC1CCC1[Si](C)(C)C + chlorine, ClCl → CC1CC(Cl)C1[Si](C)(C)C + hydrogen chloride, Cl: -139; -137